Conformers, computed (isolated molecules, atoms numbered as in the SMILES, hydrogens last, from a machine-learned potential, ±0.1 kcal/mol)

O=C(Nc1ccncn1)[C@@]12CCCC[C@@H]1CCC2

conformer: shape, relative energy (kcal/mol)
- 1: O1-C2-N3-C4 1°; C2-N3-C4-C5 1°; O1-C2-C10-C11 -120°; C2 on C10 axial; C18 on C10 equatorial; C16 on C15 axial, 0.00
- 2: O1-C2-N3-C4 2°; C2-N3-C4-C5 1°; O1-C2-C10-C11 42°; C2 on C10 axial; C18 on C10 equatorial; C16 on C15 axial, 0.58
- 3: O1-C2-N3-C4 2°; C2-N3-C4-C5 -3°; O1-C2-C10-C11 14°; C2 on C10 axial; C18 on C10 equatorial; C16 on C15 axial, 0.59
- 4: O1-C2-N3-C4 0°; C2-N3-C4-C5 0°; O1-C2-C10-C11 -108°; C2 on C10 equatorial; C18 on C10 axial; C16 on C15 equatorial, 0.83
- 5: O1-C2-N3-C4 0°; C2-N3-C4-C5 0°; O1-C2-C10-C11 -116°, 3.61

O=C(Nc1ccncn1)[C@@]12CCCC[C@H]1CCC2

- 1: O1-C2-N3-C4 1°; C2-N3-C4-C5 3°; O1-C2-C10-C11 -123°; C2 on C10 axial; C18 on C10 equatorial; C16 on C15 equatorial, 0.00
- 2: O1-C2-N3-C4 2°; C2-N3-C4-C5 -1°; O1-C2-C10-C11 44°; C2 on C10 axial; C18 on C10 equatorial; C16 on C15 equatorial, 1.64
- 3: O1-C2-N3-C4 -3°; C2-N3-C4-C5 0°; O1-C2-C10-C11 -5°; C2 on C10 axial; C18 on C10 equatorial; C16 on C15 equatorial, 2.80
- 4: O1-C2-N3-C4 0°; C2-N3-C4-C5 4°; O1-C2-C10-C11 -126°, 5.28
- 5: O1-C2-N3-C4 2°; C2-N3-C4-C5 -1°; O1-C2-C10-C11 39°, 6.20